A relaxed molecule, computed positions (nm). Atoms in the order of the SMILES, hydrogens last

atom x y z
O1 0.2001 -0.0067 -0.0679
C2 0.0987 0.0455 -0.1064
O3 0.0970 0.1471 -0.1942
C4 -0.0392 0.0106 -0.0592
C5 -0.0472 -0.1238 0.0168
C6 -0.0450 -0.0503 0.1534
C7 -0.0674 0.0796 0.0776
O8 -0.1024 0.1898 0.1068
H9 0.1892 0.1675 -0.2144
H10 -0.1130 0.0320 -0.1360
H11 -0.1413 -0.1748 -0.0017
H12 0.0364 -0.1904 -0.0014
H13 0.0540 -0.0507 0.1989
H14 -0.1199 -0.0755 0.2279

SMILES: O=C(O)[C@H]1CCC1=O